## Computed reaction thermochemistry (gas phase, 298.15 K, ±0.03 eV)

reaction: type, reaction enthalpy (eV)
- O=C(O)c1cc(Br)ccn1 → Brc1ccncc1 + carbon dioxide (O=C=O): loss of carbon dioxide, -0.163
- O=C(O)c1cc(Br)ccn1 + methanol (CO) → COC(=O)c1cc(Br)ccn1 + water (O): esterification with methanol, -0.086
- O=C(O)c1cc(Br)ccn1 + hydrogen chloride (Cl) → O=C(O)c1cc(Cl)ccn1 + hydrogen bromide (Br): exchange of bromine for chlorine, 0.039
- O=C(O)c1cc(Br)ccn1 + nitric acid (O[N+](=O)[O-]) → O=C(O)c1nccc(Br)c1[N+](=O)[O-] + water (O): nitration of the aromatic ring with nitric acid, -0.722
- O=C(O)c1cc(Br)ccn1 + chlorine (ClCl) → O=C(O)c1cc(Br)c(Cl)cn1 + hydrogen chloride (Cl): chlorination of the aromatic ring, -1.131
- O=C(O)c1cc(Br)ccn1 + methylamine (CN) → CNC(=O)c1cc(Br)ccn1 + water (O): condensation of the acid with methylamine, -0.438
- O=C(O)c1cc(Br)ccn1 + nitric acid (O[N+](=O)[O-]) → O=C(O)c1cc(Br)c([N+](=O)[O-])cn1 + water (O): nitration of the aromatic ring with nitric acid, -0.858
- C=CCCC(=O)OC(C=C)CC(C)=O + methanol (CO) → C=CCCC(=O)OC(C=C)CC(C)(O)OC: addition of methanol to the carbonyl group, -0.427
- C=CCCC(=O)OC(C=C)CC(C)=O + hydrogen chloride (Cl) → C=CCCC(=O)OC(CC(C)=O)C(C)Cl: addition of hydrogen chloride to the C=C bond, -0.734
- C=CCCC(=O)OC(C=C)CC(C)=O + hydrogen bromide (Br) → C=CC(CC(C)=O)OC(=O)CCC(C)Br: addition of hydrogen bromide to the C=C bond, -0.920
- C=CCCC(=O)OC(C=C)CC(C)=O + chlorine (ClCl) → C=CCC(Cl)C(=O)OC(C=C)CC(C)=O + hydrogen chloride (Cl): chlorination of a saturated carbon, -1.172
- C=CCCC(=O)OC(C=C)CC(C)=O + hydrogen chloride (Cl) → C=CC(CC(C)=O)OC(=O)CCCCCl: addition of hydrogen chloride to the C=C bond, -0.650
- C=CCCC(=O)OC(C=C)CC(C)=O + methane (C) → propene (C=CC) + C=CCCC(=O)OCCC(C)=O: exchange of groups with methane, 0.166
- C=CCCC(=O)OC(C=C)CC(C)=O + methane (C) → C=CCCC(=O)OC(C)C=C + acetone (CC(C)=O): exchange of groups with methane, 0.079
- C=CCCC(=O)OC(C=C)CC(C)=O + hydrogen bromide (Br) → C=CC(CC(C)=O)OC(=O)CCCCBr: addition of hydrogen bromide to the C=C bond, -0.731
- CC(C)(Cc1ccccc1)CS(C)(=O)=O + chlorine (ClCl) → CC(C)(Cc1ccccc1)CS(=O)(=O)CCl + hydrogen chloride (Cl): chlorination of a saturated carbon, -1.018
- CC(C)(Cc1ccccc1)CS(C)(=O)=O + chlorine (ClCl) → CC(C)(Cc1cccc(Cl)c1)CS(C)(=O)=O + hydrogen chloride (Cl): chlorination of the aromatic ring, -1.301
- CC(C)(Cc1ccccc1)CS(C)(=O)=O + chlorine (ClCl) → CC(C)(Cc1ccc(Cl)cc1)CS(C)(=O)=O + hydrogen chloride (Cl): chlorination of the aromatic ring, -1.281
- CC(C)(Cc1ccccc1)CS(C)(=O)=O + methane (C) → ethane (CC) + CC(Cc1ccccc1)CS(C)(=O)=O: exchange of groups with methane, 0.183
- CC(C)(Cc1ccccc1)CS(C)(=O)=O + nitric acid (O[N+](=O)[O-]) → CC(C)(Cc1cccc([N+](=O)[O-])c1)CS(C)(=O)=O + water (O): nitration of the aromatic ring with nitric acid, -1.371
- CC(C)(Cc1ccccc1)CS(C)(=O)=O + methane (C) → CC(C)CS(C)(=O)=O + ethylbenzene (CCc1ccccc1): exchange of groups with methane, 0.242
- CC(C)(Cc1ccccc1)CS(C)(=O)=O + chlorine (ClCl) → CC(C)(CS(C)(=O)=O)C(Cl)c1ccccc1 + hydrogen chloride (Cl): chlorination of a saturated carbon, -1.227
- CC(C)(Cc1ccccc1)CS(C)(=O)=O + nitric acid (O[N+](=O)[O-]) → CC(C)(Cc1ccccc1[N+](=O)[O-])CS(C)(=O)=O + water (O): nitration of the aromatic ring with nitric acid, -1.165
- COc1cc(S)nc(F)n1 + chlorine (ClCl) → Fc1nc(S)cc(OCCl)n1 + hydrogen chloride (Cl): chlorination of a saturated carbon, -1.214
- COc1cc(S)nc(F)n1 + nitric acid (O[N+](=O)[O-]) → COc1nc(F)nc(S)c1[N+](=O)[O-] + water (O): nitration of the aromatic ring with nitric acid, -0.840
- COc1cc(S)nc(F)n1 + chlorine (ClCl) → COc1nc(F)nc(S)c1Cl + hydrogen chloride (Cl): chlorination of the aromatic ring, -1.113
- C=CC(Cl)SC=CC1CO1 + 1,3-butadiene (C=CC=C) → C=CC(Cl)SC1CC=CCC1C1CO1: Diels-Alder reaction with 1,3-butadiene, -1.744
- C=CC(Cl)SC=CC1CO1 + methane (C) → C=CSC(Cl)C=C + methyloxirane (CC1CO1): exchange of groups with methane, 0.214
- C=CC(Cl)SC=CC1CO1 + hydrogen chloride (Cl) → CC(Cl)C(Cl)SC=CC1CO1: addition of hydrogen chloride to the C=C bond, -0.710
- C=CC(Cl)SC=CC1CO1 + hydrogen bromide (Br) → CC(Br)C(Cl)SC=CC1CO1: addition of hydrogen bromide to the C=C bond, -0.767
- C=CC(Cl)SC=CC1CO1 + water (O) → C=CC(Cl)SCC(O)C1CO1: addition of water to the C=C bond, -0.494
- C=CC(Cl)SC=CC1CO1 + hydrogen chloride (Cl) → ClCCC(Cl)SC=CC1CO1: addition of hydrogen chloride to the C=C bond, -0.722
- C=CC(Cl)SC=CC1CO1 + water (O) → C=CC(Cl)SC=CC(O)CO: opening of the epoxide with water, -0.935
- C=CC(Cl)SC=CC1CO1 + 1,3-butadiene (C=CC=C) → ClC(SC=CC1CO1)C1CC=CCC1: Diels-Alder reaction with 1,3-butadiene, -1.792
- CC(=O)NC(O)C(=O)OCC(=O)O + water (O) → CC(=O)NC(O)C(=O)O + O=C(O)CO: hydrolysis of the C(=O)-O bond, -0.070
- CC(=O)NC(O)C(=O)OCC(=O)O + methylamine (CN) → CNC(=O)COC(=O)C(O)NC(C)=O + water (O): condensation of the acid with methylamine, -0.423
- CC(=O)NC(O)C(=O)OCC(=O)O + water (O) → acetic acid (CC(=O)O) + NC(O)C(=O)OCC(=O)O: hydrolysis of the C(=O)-N bond, 0.185
- CC(=O)NC(O)C(=O)OCC(=O)O + methane (C) → CC(=O)NC(C)O + O=COCC(=O)O: exchange of groups with methane, 0.199
- CC(=O)NC(O)C(=O)OCC(=O)O → COC(=O)C(O)NC(C)=O + carbon dioxide (O=C=O): loss of carbon dioxide, -0.356
- CC(=O)NC(O)C(=O)OCC(=O)O → CC(=O)NC(=O)C(=O)OCC(=O)O + hydrogen ([H][H]): loss of hydrogen from the alcohol, 0.671
- CC(=O)NC(O)C(=O)OCC(=O)O + chlorine (ClCl) → CC(=O)NC(O)C(=O)OC(Cl)C(=O)O + hydrogen chloride (Cl): chlorination of a saturated carbon, -1.017
- CC(=O)NC(O)C(=O)OCC(=O)O + chlorine (ClCl) → CC(=O)NC(O)(Cl)C(=O)OCC(=O)O + hydrogen chloride (Cl): chlorination of a saturated carbon, -1.293
- CSc1nc2ccccc2o1 + chlorine (ClCl) → CSc1nc2cccc(Cl)c2o1 + hydrogen chloride (Cl): chlorination of the aromatic ring, -1.179
- CSc1nc2ccccc2o1 + nitric acid (O[N+](=O)[O-]) → CSc1nc2ccc([N+](=O)[O-])cc2o1 + water (O): nitration of the aromatic ring with nitric acid, -1.309
- CSc1nc2ccccc2o1 + chlorine (ClCl) → ClCSc1nc2ccccc2o1 + hydrogen chloride (Cl): chlorination of a saturated carbon, -1.067
- CSc1nc2ccccc2o1 + hydrogen peroxide (OO) → CS(=O)c1nc2ccccc2o1 + water (O): oxidation of the sulfur atom with hydrogen peroxide, -1.820
- CSc1nc2ccccc2o1 + chlorine (ClCl) → CSc1nc2cc(Cl)ccc2o1 + hydrogen chloride (Cl): chlorination of the aromatic ring, -1.238
- CSc1nc2ccccc2o1 + nitric acid (O[N+](=O)[O-]) → CSc1nc2c([N+](=O)[O-])cccc2o1 + water (O): nitration of the aromatic ring with nitric acid, -1.118
- C#Cc1ccc(OC)cn1 + nitric acid (O[N+](=O)[O-]) → C#Cc1ccc(OC)c([N+](=O)[O-])n1 + water (O): nitration of the aromatic ring with nitric acid, -1.053
- C#Cc1ccc(OC)cn1 + chlorine (ClCl) → C#Cc1cc(Cl)c(OC)cn1 + hydrogen chloride (Cl): chlorination of the aromatic ring, -1.184
- C#Cc1ccc(OC)cn1 + chlorine (ClCl) → C#Cc1ccc(OCCl)cn1 + hydrogen chloride (Cl): chlorination of a saturated carbon, -1.284
- C#Cc1ccc(OC)cn1 + hydrogen ([H][H]) → C=Cc1ccc(OC)cn1: hydrogenation of the C#C bond to C=C, -1.897
- C#Cc1ccc(OC)cn1 + nitric acid (O[N+](=O)[O-]) → C#Cc1cc([N+](=O)[O-])c(OC)cn1 + water (O): nitration of the aromatic ring with nitric acid, -0.968
- C#Cc1ccc(OC)cn1 + chlorine (ClCl) → C#Cc1ccc(OC)c(Cl)n1 + hydrogen chloride (Cl): chlorination of the aromatic ring, -1.266
- C#Cc1ccc(OC)cn1 + methane (C) → acetylene (C#C) + COc1ccc(C)nc1: exchange of groups with methane, 0.241
- Cc1ccc(C=CC2CC2OC(F)(F)F)cc1 + chlorine (ClCl) → Cc1ccc(C=CC2CC2(Cl)OC(F)(F)F)cc1 + hydrogen chloride (Cl): chlorination of a saturated carbon, -1.107
- Cc1ccc(C=CC2CC2OC(F)(F)F)cc1 + hydrogen ([H][H]) → Cc1ccc(C=CCC(C)OC(F)(F)F)cc1: opening of the three-membered ring with hydrogen, -1.714
- Cc1ccc(C=CC2CC2OC(F)(F)F)cc1 + hydrogen ([H][H]) → Cc1ccc(C=CC(C)COC(F)(F)F)cc1: opening of the three-membered ring with hydrogen, -1.609
- Cc1ccc(C=CC2CC2OC(F)(F)F)cc1 + hydrogen chloride (Cl) → Cc1ccc(CC(Cl)C2CC2OC(F)(F)F)cc1: addition of hydrogen chloride to the C=C bond, -0.563
- Cc1ccc(C=CC2CC2OC(F)(F)F)cc1 + hydrogen bromide (Br) → Cc1ccc(CC(Br)C2CC2OC(F)(F)F)cc1: addition of hydrogen bromide to the C=C bond, -0.691
- Cc1ccc(C=CC2CC2OC(F)(F)F)cc1 + hydrogen bromide (Br) → Cc1ccc(C(Br)CC2CC2OC(F)(F)F)cc1: addition of hydrogen bromide to the C=C bond, -0.621
- Cc1ccc(C=CC2CC2OC(F)(F)F)cc1 + water (O) → Cc1ccc(CC(O)C2CC2OC(F)(F)F)cc1: addition of water to the C=C bond, -0.405
- Cc1ccc(C=CC2CC2OC(F)(F)F)cc1 + chlorine (ClCl) → Cc1ccc(C=CC2CC2OC(F)(F)F)cc1Cl + hydrogen chloride (Cl): chlorination of the aromatic ring, -1.329
- CSC(Br)NC(=O)c1ccccc1 + hydrogen chloride (Cl) → CSC(Cl)NC(=O)c1ccccc1 + hydrogen bromide (Br): exchange of bromine for chlorine, 0.096
- CSC(Br)NC(=O)c1ccccc1 + nitric acid (O[N+](=O)[O-]) → CSC(Br)NC(=O)c1cccc([N+](=O)[O-])c1 + water (O): nitration of the aromatic ring with nitric acid, -1.267
- CSC(Br)NC(=O)c1ccccc1 + chlorine (ClCl) → CSC(Br)NC(=O)c1ccccc1Cl + hydrogen chloride (Cl): chlorination of the aromatic ring, -1.154
- CSC(Br)NC(=O)c1ccccc1 + chlorine (ClCl) → CSC(Br)NC(=O)c1ccc(Cl)cc1 + hydrogen chloride (Cl): chlorination of the aromatic ring, -1.254
- CSC(Br)NC(=O)c1ccccc1 + chlorine (ClCl) → O=C(NC(Br)SCCl)c1ccccc1 + hydrogen chloride (Cl): chlorination of a saturated carbon, -1.178
- CSC(Br)NC(=O)c1ccccc1 + chlorine (ClCl) → CSC(Cl)(Br)NC(=O)c1ccccc1 + hydrogen chloride (Cl): chlorination of a saturated carbon, -0.876
- CSC(Br)NC(=O)c1ccccc1 + nitric acid (O[N+](=O)[O-]) → CSC(Br)NC(=O)c1ccc([N+](=O)[O-])cc1 + water (O): nitration of the aromatic ring with nitric acid, -1.252
- CSC(Br)NC(=O)c1ccccc1 + water (O) → CSC(N)Br + benzoic acid (O=C(O)c1ccccc1): hydrolysis of the C(=O)-N bond, 0.048
- OCCc1cccc(Cc2cccs2)c1 + chlorine (ClCl) → OCCc1cccc(Cc2cccs2)c1Cl + hydrogen chloride (Cl): chlorination of the aromatic ring, -1.263
- OCCc1cccc(Cc2cccs2)c1 + nitric acid (O[N+](=O)[O-]) → O=[N+]([O-])c1csc(Cc2cccc(CCO)c2)c1 + water (O): nitration of the aromatic ring with nitric acid, -1.292
- OCCc1cccc(Cc2cccs2)c1 + chlorine (ClCl) → OCCc1cc(Cl)cc(Cc2cccs2)c1 + hydrogen chloride (Cl): chlorination of the aromatic ring, -1.244
- OCCc1cccc(Cc2cccs2)c1 → C=Cc1cccc(Cc2cccs2)c1 + water (O): loss of water, 0.360
- OCCc1cccc(Cc2cccs2)c1 + methane (C) → CCc1cccc(Cc2cccs2)c1 + methanol (CO): exchange of groups with methane, 0.320
- OCCc1cccc(Cc2cccs2)c1 + nitric acid (O[N+](=O)[O-]) → O=[N+]([O-])c1c(CCO)cccc1Cc1cccs1 + water (O): nitration of the aromatic ring with nitric acid, -1.156
- OCCc1cccc(Cc2cccs2)c1 + chlorine (ClCl) → OCCc1cccc(C(Cl)c2cccs2)c1 + hydrogen chloride (Cl): chlorination of a saturated carbon, -1.185
- OCCc1cccc(Cc2cccs2)c1 → O=CCc1cccc(Cc2cccs2)c1 + hydrogen ([H][H]): loss of hydrogen from the alcohol, 0.828
- CC(C)(C)C1CCNc2ccc(NO)cc2C1 + chlorine (ClCl) → CC(C)(C)C1CCNc2ccc(NO)c(Cl)c2C1 + hydrogen chloride (Cl): chlorination of the aromatic ring, -1.297
- CC(C)(C)C1CCNc2ccc(NO)cc2C1 + chlorine (ClCl) → CC(C)(C)C1Cc2cc(NO)ccc2NCC1Cl + hydrogen chloride (Cl): chlorination of a saturated carbon, -1.278
- CC(C)(C)C1CCNc2ccc(NO)cc2C1 + nitric acid (O[N+](=O)[O-]) → CC(C)(C)C1CCNc2ccc(NO)c([N+](=O)[O-])c2C1 + water (O): nitration of the aromatic ring with nitric acid, -1.238
- CC(C)(C)C1CCNc2ccc(NO)cc2C1 + nitric acid (O[N+](=O)[O-]) → CC(C)(C)C1CCNc2cc([N+](=O)[O-])c(NO)cc2C1 + water (O): nitration of the aromatic ring with nitric acid, -1.378
- CC(C)(C)C1CCNc2ccc(NO)cc2C1 + chlorine (ClCl) → CC(C)(C)C1CCNc2ccc(NO)cc2C1Cl + hydrogen chloride (Cl): chlorination of a saturated carbon, -1.217
- CC(C)(C)C1CCNc2ccc(NO)cc2C1 + methane (C) → isobutane (CC(C)C) + CC1CCNc2ccc(NO)cc2C1: exchange of groups with methane, 0.068
- CC(C)(C)C1CCNc2ccc(NO)cc2C1 + chlorine (ClCl) → CC(C)(C)C1CCNc2c(Cl)cc(NO)cc2C1 + hydrogen chloride (Cl): chlorination of the aromatic ring, -1.330